## Computed heats of reaction (isolated molecules, 298.15 K, machine-learned potential, ±3 kJ/mol)

| reaction | type | heat of reaction (kJ/mol) |
| --- | --- | --- |
| C#CC1CC(c2ccccc2)C(=O)O1 + [H][H] ⇌ C=CC1CC(c2ccccc2)C(=O)O1 | hydrogenation of the C#C bond to C=C | -183 |
| C#CC1CC(c2ccccc2)OC1=O + ClCl ⇌ C#CC1(Cl)CC(c2ccccc2)OC1=O + Cl | chlorination of a saturated carbon | -106 |
| C#CC1CCC(=O)O1 + [H][H] ⇌ C=CC1CCC(=O)O1 | hydrogenation of the C#C bond to C=C | -183 |
| C=CC1CC(Br)C(=O)O1 + ClCl ⇌ C=CC1(Cl)CC(Br)C(=O)O1 + Cl | chlorination of a saturated carbon | -125 |